Computed tautomers (isolated molecules, 298.15 K, from a machine-learned potential, ±0.6 kcal/mol)

tautomer A: tautomer B | ΔH (A to B) (kcal/mol) | ΔG (A to B) (kcal/mol)
CC(O)=Nc1ccc(C2CC2)cn1: CC(=O)Nc1ccc(C2CC2)cn1 | -6.4 | -7.3
C=C(O)Nc1ccc(C2CC2)cn1: CC(=O)Nc1ccc(C2CC2)cn1 | -22.2 | -22.9
CC(=O)N=c1ccc(C2CC2)c[nH]1: CC(=O)Nc1ccc(C2CC2)cn1 | -8.3 | -9.0
C=C(O)N=c1ccc(C2CC2)c[nH]1: CC(=O)Nc1ccc(C2CC2)cn1 | -35.2 | -36.1